Computed reaction thermochemistry (gas phase, 298.15 K, ±0.7 kcal/mol):

reaction                                                                                      heat of reaction (kcal/mol)
NC(=O)CC(=O)F + ClCl (chlorine) -> NC(=O)C(Cl)C(=O)F + Cl (hydrogen chloride)                 -20.0
NC(=O)CC(=O)F + C (methane) -> CCC(N)=O + O=CF                                                9.2
NC(=O)CC(=O)F + O (water) -> N (ammonia) + O=C(O)CC(=O)F                                      4.3
NC(=O)CC(=O)F + C (methane) -> CC(=O)F + CC(N)=O (acetamide)                                  0.8
COC(=O)c1nc(F)c[nH]1 + O (water) -> CO (methanol) + O=C(O)c1nc(F)c[nH]1                       3.8
COC(=O)c1nc(F)c[nH]1 + C (methane) -> COC=O (methyl formate) + Cc1nc(F)c[nH]1                 7.3
COC(=O)c1nc(F)c[nH]1 + ClCl (chlorine) -> O=C(OCCl)c1nc(F)c[nH]1 + Cl (hydrogen chloride)     -27.4
COC(=O)c1nc(F)c[nH]1 + ClCl (chlorine) -> COC(=O)c1nc(F)c(Cl)[nH]1 + Cl (hydrogen chloride)   -23.9
CC(=S)OCc1ccncc1 + ClCl (chlorine) -> S=C(CCl)OCc1ccncc1 + Cl (hydrogen chloride)             -24.5
CC(=S)OCc1ccncc1 + O[N+](=O)[O-] (nitric acid) -> CC(=S)OCc1ccncc1[N+](=O)[O-] + O (water)    -27.2
CC(=S)OCc1ccncc1 + C (methane) -> COC(C)=S + Cc1ccncc1                                        2.4
CC(=S)OCc1ccncc1 + O[N+](=O)[O-] (nitric acid) -> CC(=S)OCc1ccnc([N+](=O)[O-])c1 + O (water)  -28.9